Electron affinities of radicals, calculated (gas phase, 298.15 K, machine-learned potential, ±0.7 kcal/mol)

radical: anion; electron affinity (kcal/mol)
C#Cc1cnc(Cl)c(B(O)OCC2CCC[N]C3SCSCC23)c1: C#Cc1cnc(Cl)c(B(O)OCC2CCC[N-]C3SCSCC23)c1; 35.2
C#Cc1cn(CCCS(=O)(=O)c2cncc(C=N[O])c2)nn1: C#Cc1cn(CCCS(=O)(=O)c2cncc(C=N[O-])c2)nn1; 63.1
[C]#Cc1cn[nH]c1: [C-]#Cc1cn[nH]c1; 68.8
C#Cc1cn(CC[CH]S(=O)(=O)c2cncc(C=NO)c2)nn1: C#Cc1cn(CC[CH-]S(=O)(=O)c2cncc(C=NO)c2)nn1; 70.1
C#CC1=C[N]N=C1: C#Cc1cn[n-]c1; 73.7
[C]#Cc1ccsn1: [C-]#Cc1ccsn1; 79.4
[C]#Cc1cnc(Cl)c(B(O)OCC2CCCNC3SCSCC23)c1: [C-]#Cc1cnc(Cl)c(B(O)OCC2CCCNC3SCSCC23)c1; 82.7
[C]#Cc1cn(CCCS(=O)(=O)c2cncc(C=NO)c2)nn1: [C-]#Cc1cn(CCCS(=O)(=O)c2cncc(C=NO)c2)nn1; 89.1
C#Cc1cnc(Cl)c(B([O])OCC2CCCNC3SCSCC23)c1: C#Cc1cnc(Cl)c(B([O-])OCC2CCCNC3SCSCC23)c1; 91.6
[C]#Cc1ccnnn1: [C-]#Cc1ccnnn1; 92.5